# Electron affinities of radicals (computed, isolated molecules, 298.15 K, ±0.6 kcal/mol)

| radical | anion | electron affinity (kcal/mol) |
| --- | --- | --- |
| CCc1cccc2cc(C([NH])=O)[nH]c12 | CCc1cccc2cc(C([NH-])=O)[nH]c12 | 75.6 |
| CCc1cccc2c1[N]C(C(N)=O)=C2 | CCc1cccc2cc(C(N)=O)[n-]c12 | 66.4 |
| [NH]Cc1cccnc1[N+](=O)[O-] | [NH-]Cc1cccnc1[N+](=O)[O-] | 36.6 |